Computed positions (Å) and forces (meV/Å, ±9), a distorted molecule. Atoms in the order of the SMILES, hydrogens last

COC(=O)/C=C\c1cccc(P(C)C)c1:

Energy above the relaxed shape: 227 meV

30
positions, forces
C 3.640 2.187 1.847 -2 24 -17
O 2.271 2.453 2.160 -19 -12 -3
C 1.387 1.692 1.484 0 20 24
O 1.738 0.856 0.684 12 -12 -11
C 0.023 2.072 1.893 -28 0 -2
C -1.183 1.649 1.460 3 25 24
C -1.656 0.674 0.474 -8 -23 -21
C -3.037 0.678 0.214 24 -5 8
C -3.594 -0.201 -0.699 39 -4 -13
C -2.780 -1.114 -1.366 -45 4 -6
C -1.408 -1.150 -1.118 -23 -58 22
P -0.384 -2.382 -2.013 -62 312 -325
C 0.932 -1.244 -2.696 2383 -3158 3860
C 0.504 -3.152 -0.598 205 174 -128
C -0.858 -0.255 -0.200 -4 32 27
H 3.832 2.384 0.796 4 -5 2
H 3.884 1.151 2.064 3 -20 6
H 4.215 2.857 2.475 8 4 3
H 0.017 2.840 2.653 2 -7 -7
H -2.008 2.159 1.948 18 -11 -11
H -3.670 1.383 0.737 -11 9 2
H -4.657 -0.180 -0.891 -24 1 -2
H -3.210 -1.806 -2.080 9 8 15
H 0.572 -0.636 -3.405 -1268 2215 -2586
H 1.415 -0.696 -1.843 -508 -153 -847
H 1.733 -1.925 -3.083 -672 641 -21
H 0.995 -2.412 0.034 19 -7 25
H -0.199 -3.726 0.002 -51 13 -33
H 1.256 -3.836 -0.991 0 -6 17
H 0.201 -0.263 0.000 -2 -1 -1

Bond to hydrogen, length, relaxed length, force on H away from its neighbour:
C1–H16 1.086 1.086 -2
C1–H17 1.086 1.086 21
C1–H18 1.083 1.083 8
C5–H19 1.080 1.080 -10
C6–H20 1.086 1.086 -24
C8–H21 1.082 1.082 13
C9–H22 1.080 1.080 24
C10–H23 1.083 1.083 -19
C13–H24 1.001 1.089 3633
C13–H25 1.123 1.091 -936
C13–H26 1.120 1.090 -863
C14–H27 1.090 1.090 18
C14–H28 1.088 1.088 8
C14–H29 1.090 1.090 -2
C15–H30 1.078 1.078 -2